Proton affinities (computed, gas phase, 298.15 K, ±0.5 kcal/mol)

CC(C)CC#CS(C)(=O)=O:

| ion formed | atom | proton affinity (kcal/mol) |
| --- | --- | --- |
| CC(C)CC#CS(C)(=O)=[OH+] | O | 195.0 |

CCC#CCC(=O)O:

| ion formed | atom | proton affinity (kcal/mol) |
| --- | --- | --- |
| CCC#CCC(O)=[OH+] | O | 197.4 |